A relaxed molecule, computed positions (nm). Atoms in the order of the SMILES, hydrogens last

# N#CCc1cc(-c2ccncc2)on1

atom x y z
N1 -0.1423 -0.1851 -0.4308
C2 -0.2024 -0.1661 -0.3339
C3 -0.2761 -0.1382 -0.2106
C4 -0.1841 -0.1010 -0.0986
C5 -0.0694 -0.0178 -0.1014
C6 -0.0278 -0.0166 0.0281
C7 0.0836 0.0479 0.0964
C8 0.1052 0.0299 0.2328
C9 0.2131 0.0944 0.2920
N10 0.2982 0.1733 0.2261
C11 0.2764 0.1896 0.0953
C12 0.1718 0.1300 0.0264
O13 -0.1102 -0.0925 0.1028
N14 -0.2090 -0.1462 0.0217
H15 -0.3344 -0.2255 -0.1819
H16 -0.3457 -0.0566 -0.2306
H17 -0.0251 0.0306 -0.1865
H18 0.0398 -0.0329 0.2914
H19 0.2321 0.0819 0.3978
H20 0.3461 0.2538 0.0431
H21 0.1598 0.1476 -0.0795